Computed positions (Å), relaxed molecules. Atoms in the order of the SMILES, hydrogens last

**CC/C=N\OC(=O)Cc1ccc(N)cc1**

atom x y z
C1 -0.632 1.297 1.783
C2 -1.539 0.188 2.323
C3 -0.774 -0.770 3.182
N4 -0.009 -1.719 2.800
O5 -0.044 -1.782 1.379
C6 1.030 -2.424 0.841
O7 1.947 -2.879 1.454
C8 0.870 -2.429 -0.667
C9 0.625 -1.044 -1.207
C10 -0.652 -0.622 -1.568
C11 -0.886 0.677 -1.999
C12 0.162 1.596 -2.076
N13 -0.080 2.924 -2.438
C14 1.445 1.178 -1.719
C15 1.668 -0.124 -1.293
H16 -1.209 2.005 1.190
H17 -0.154 1.841 2.596
H18 0.144 0.878 1.144
H19 -1.984 -0.353 1.489
H20 -2.344 0.618 2.916
H21 -0.807 -0.678 4.262
H22 1.778 -2.866 -1.074
H23 0.033 -3.081 -0.914
H24 -1.480 -1.317 -1.506
H25 -1.887 0.985 -2.271
H26 0.723 3.398 -2.819
H27 -0.887 3.050 -3.025
H28 2.269 1.878 -1.771
H29 2.671 -0.425 -1.015

Bonds of each atom but hydrogen, with their lengths:
C1: C2 1.531, H16 1.089, H17 1.089, H18 1.089
C2: C1 1.531, C3 1.497, H19 1.089, H20 1.088
C3: C2 1.497, N4 1.277, H21 1.084
N4: C3 1.277, O5 1.423
O5: N4 1.423, C6 1.362
C6: O5 1.362, O7 1.193, C8 1.516
O7: C6 1.193
C8: C6 1.516, C9 1.507, H22 1.087, H23 1.089
C9: C8 1.507, C10 1.393, C15 1.393
C10: C9 1.393, C11 1.388, H24 1.083
C11: C10 1.388, C12 1.396, H25 1.082
C12: C11 1.396, N13 1.398, C14 1.396
N13: C12 1.398, H26 1.007, H27 1.006
C14: C12 1.396, C15 1.388, H28 1.082
C15: C9 1.393, C14 1.388, H29 1.083

C3=N4 Z: C2 and O5 on the same side

**COCC[C@@H](Cl)c1ccc(F)cc1**

atom x y z
C1 -1.116 2.443 -1.796
O2 -0.768 2.214 -0.450
C3 -1.539 1.173 0.111
C4 -1.062 0.932 1.527
C5 0.427 0.610 1.574
Cl6 0.896 0.346 3.293
C7 0.799 -0.577 0.732
C8 1.508 -0.380 -0.449
C9 1.810 -1.448 -1.290
C10 1.388 -2.710 -0.922
F11 1.674 -3.750 -1.722
C12 0.682 -2.944 0.246
C13 0.391 -1.867 1.071
H14 -2.172 2.717 -1.890
H15 -0.930 1.554 -2.406
H16 -0.502 3.263 -2.157
H17 -2.600 1.446 0.113
H18 -1.426 0.263 -0.492
H19 -1.250 1.815 2.137
H20 -1.625 0.102 1.956
H21 0.996 1.475 1.250
H22 1.820 0.619 -0.722
H23 2.362 -1.311 -2.208
H24 0.379 -3.950 0.496
H25 -0.144 -2.032 1.997

Bonds of each atom but hydrogen, with their lengths:
C1: O2 1.409, H14 1.095, H15 1.094, H16 1.086
O2: C1 1.409, C3 1.412
C3: O2 1.412, C4 1.513, H17 1.096, H18 1.097
C4: C3 1.513, C5 1.524, H19 1.090, H20 1.091
C5: C4 1.524, Cl6 1.801, C7 1.502, H21 1.085
Cl6: C5 1.801
C7: C5 1.502, C8 1.391, C13 1.395
C8: C7 1.391, C9 1.393, H22 1.082
C9: C8 1.393, C10 1.381, H23 1.080
C10: C9 1.381, F11 1.343, C12 1.385
F11: C10 1.343
C12: C10 1.385, C13 1.388, H24 1.080
C13: C7 1.395, C12 1.388, H25 1.082

C5 [C@@H]: H21, Cl6, C7 clockwise seen from C4

**FC(F)(F)CSSCc1ccncc1**

atom x y z
F1 2.318 -3.439 -1.562
C2 1.776 -2.393 -0.927
F3 2.698 -1.429 -0.887
F4 0.769 -1.949 -1.689
C5 1.318 -2.798 0.450
S6 0.664 -1.440 1.453
S7 -1.335 -1.499 1.124
C8 -1.619 -0.347 -0.269
C9 -1.077 1.021 -0.013
C10 0.126 1.430 -0.577
C11 0.605 2.705 -0.291
N12 -0.024 3.575 0.499
C13 -1.180 3.172 1.036
C14 -1.740 1.922 0.817
H15 0.569 -3.581 0.360
H16 2.185 -3.193 0.979
H17 -1.209 -0.777 -1.177
H18 -2.708 -0.333 -0.345
H19 0.685 0.771 -1.226
H20 1.540 3.040 -0.719
H21 -1.683 3.888 1.674
H22 -2.676 1.656 1.289

Bonds of each atom but hydrogen, with their lengths:
F1: C2 1.338
C2: F1 1.338, F3 1.335, F4 1.339, C5 1.507
F3: C2 1.335
F4: C2 1.339
C5: C2 1.507, S6 1.810, H15 1.087, H16 1.090
S6: C5 1.810, S7 2.027
S7: S6 2.027, C8 1.830
C8: S7 1.830, C9 1.494, H17 1.085, H18 1.092
C9: C8 1.494, C10 1.390, C14 1.393
C10: C9 1.390, C11 1.392, H19 1.081
C11: C10 1.392, N12 1.333, H20 1.081
N12: C11 1.333, C13 1.337
C13: N12 1.337, C14 1.387, H21 1.083
C14: C9 1.393, C13 1.387, H22 1.081

**O=C(O)[C@@H](NC1CCC1)[C@H]1CO1**

atom x y z
O1 -1.477 2.336 -0.138
C2 -1.225 1.712 0.857
O3 -1.925 1.838 2.004
C4 -0.082 0.712 1.007
N5 0.476 0.295 -0.252
C6 -0.429 -0.524 -1.034
C7 0.125 -1.085 -2.353
C8 -0.617 -2.403 -2.041
C9 -0.652 -1.973 -0.556
C10 0.967 1.342 1.901
C11 2.379 1.005 1.772
O12 1.862 2.240 1.248
H13 -2.598 2.511 1.843
H14 -0.482 -0.160 1.531
H15 0.736 1.122 -0.779
H16 -1.394 -0.036 -1.213
H17 -0.116 -0.557 -3.273
H18 1.204 -1.213 -2.272
H19 -0.116 -3.336 -2.284
H20 -1.614 -2.411 -2.476
H21 0.231 -2.326 -0.024
H22 -1.545 -2.196 0.023
H23 0.599 1.696 2.857
H24 2.671 0.288 1.018
H25 3.024 1.119 2.633

Bonds of each atom but hydrogen, with their lengths:
O1: C2 1.201
C2: O1 1.201, O3 1.350, C4 1.526
O3: C2 1.350, H13 0.965
C4: C2 1.526, N5 1.439, C10 1.515, H14 1.093
N5: C4 1.439, C6 1.450, H15 1.015
C6: N5 1.450, C7 1.537, C9 1.542, H16 1.096
C7: C6 1.537, C8 1.544, H17 1.088, H18 1.090
C8: C7 1.544, C9 1.546, H19 1.087, H20 1.088
C9: C6 1.542, C8 1.546, H21 1.090, H22 1.087
C10: C4 1.515, C11 1.457, O12 1.426, H23 1.084
C11: C10 1.457, O12 1.438, H24 1.081, H25 1.082
O12: C10 1.426, C11 1.438

C4 [C@@H]: H14, N5, C10 clockwise seen from C2

**C[C@@](O)(C#N)Cc1ccc([N+](=O)[O-])cc1**

atom x y z
C1 1.819 -1.338 2.894
C2 0.781 -0.949 1.856
O3 0.355 -2.149 1.246
C4 -0.367 -0.292 2.533
N5 -1.253 0.245 3.045
C6 1.378 0.026 0.824
C7 0.426 0.358 -0.289
C8 -0.468 1.425 -0.170
C9 -1.374 1.710 -1.181
C10 -1.374 0.910 -2.312
N11 -2.328 1.206 -3.390
O12 -2.329 0.466 -4.362
O13 -3.060 2.173 -3.246
C14 -0.505 -0.158 -2.467
C15 0.397 -0.425 -1.445
H16 2.183 -0.457 3.418
H17 2.648 -1.829 2.389
H18 1.383 -2.027 3.614
H19 -0.295 -1.938 0.568
H20 1.687 0.934 1.346
H21 2.270 -0.457 0.425
H22 -0.460 2.034 0.724
H23 -2.068 2.531 -1.106
H24 -0.538 -0.750 -3.367
H25 1.094 -1.246 -1.550

Bonds of each atom but hydrogen, with their lengths:
C1: C2 1.519, H16 1.088, H17 1.088, H18 1.088
C2: C1 1.519, O3 1.412, C4 1.486, C6 1.540
O3: C2 1.412, H19 0.963
C4: C2 1.486, N5 1.156
N5: C4 1.156
C6: C2 1.540, C7 1.502, H20 1.092, H21 1.090
C7: C6 1.502, C8 1.397, C15 1.397
C8: C7 1.397, C9 1.387, H22 1.082
C9: C8 1.387, C10 1.385, H23 1.078
C10: C9 1.385, N11 1.470, C14 1.386
N11: C10 1.470, O12 1.222, O13 1.221
O12: N11 1.222
O13: N11 1.221
C14: C10 1.386, C15 1.389, H24 1.078
C15: C7 1.397, C14 1.389, H25 1.082

**N[C@@H](Cc1ccc(F)cc1)C1CC1**

atom x y z
N1 1.439 1.258 -0.063
C2 0.335 0.691 -0.832
C3 -0.871 0.500 0.088
C4 -0.601 -0.487 1.190
C5 -0.215 -0.063 2.461
C6 0.082 -0.978 3.468
C7 -0.014 -2.327 3.182
F8 0.266 -3.219 4.147
C9 -0.395 -2.790 1.936
C10 -0.686 -1.859 0.946
C11 0.005 1.618 -1.968
C12 0.785 1.505 -3.246
C13 -0.655 1.064 -3.195
H14 2.231 1.424 -0.671
H15 1.742 0.610 0.654
H16 0.584 -0.290 -1.268
H17 -1.714 0.159 -0.516
H18 -1.131 1.471 0.510
H19 -0.144 0.996 2.667
H20 0.378 -0.658 4.457
H21 -0.465 -3.852 1.757
H22 -0.993 -2.206 -0.033
H23 -0.281 2.616 -1.662
H24 1.537 0.731 -3.302
H25 1.020 2.408 -3.788
H26 -0.850 0.002 -3.218
H27 -1.389 1.673 -3.699

Bonds of each atom but hydrogen, with their lengths:
N1: C2 1.460, H14 1.012, H15 1.013
C2: N1 1.460, C3 1.529, C11 1.503, H16 1.102
C3: C2 1.529, C4 1.504, H17 1.092, H18 1.090
C4: C3 1.504, C5 1.394, C10 1.396
C5: C4 1.394, C6 1.393, H19 1.081
C6: C5 1.393, C7 1.382, H20 1.081
C7: C6 1.382, F8 1.344, C9 1.383
F8: C7 1.344
C9: C7 1.383, C10 1.390, H21 1.079
C10: C4 1.396, C9 1.390, H22 1.083
C11: C2 1.503, C12 1.501, C13 1.499, H23 1.082
C12: C11 1.501, C13 1.507, H24 1.081, H25 1.079
C13: C11 1.499, C12 1.507, H26 1.080, H27 1.079

C2 [C@@H]: H16, C3, C11 clockwise seen from N1